Computed reaction enthalpies from bond strengths (isolated molecules, 298.15 K, bond dissociation enthalpies in kcal/mol, ±0.6 kcal/mol)

NC(=O)c1cccc(OCS)c1 + CCl -> COc1cccc(C(N)=O)c1 + SCCl; broken O-C in NC(=O)c1cccc(OCS)c1 61.3, C-Cl in CCl 83.6; formed O-C in COc1cccc(C(N)=O)c1 66.2, C-Cl in SCCl 76.0; ΔH 144.9 - 142.2 = 2.7 kcal/mol

NCCOc1cccc(C2CC2)c1 + CCl -> CN + ClCCOc1cccc(C2CC2)c1; broken N-C in NCCOc1cccc(C2CC2)c1 87.2, C-Cl in CCl 83.6; formed N-C in CN 84.2, C-Cl in ClCCOc1cccc(C2CC2)c1 84.7; ΔH 170.8 - 168.9 = 1.9 kcal/mol

NCCOc1cccc(Cc2ccccc2)c1 + OO -> OCc1ccccc1 + NCCOc1cccc(O)c1; broken C-C in NCCOc1cccc(Cc2ccccc2)c1 90.8, O-O in OO 50.1; formed C-O in OCc1ccccc1 81.3, C-O in NCCOc1cccc(O)c1 111.5; ΔH 140.9 - 192.8 = -51.9 kcal/mol